## Calculated tautomeric equilibria (isolated molecules, 298.15 K, ±0.2 kcal/mol)

{"tautomer_a": "N#CC#CO", "tautomer_b": "N#CC=C=O", "delta_h_a_to_b_kcal_per_mol": -30.1, "delta_g_a_to_b_kcal_per_mol": -30.0}